Deprotonation enthalpies (calculated, isolated molecules, 298.15 K, from a machine-learned potential, ±0.6 kcal/mol)

**CN(CS)C(=O)CS(C)(=O)=O**

ion formed                   atom  deprotonation enthalpy (kcal/mol)
CN(C[S-])C(=O)CS(C)(=O)=O    S     336.8
CN(CS)C(=O)[CH-]S(C)(=O)=O   C     343.7
[CH2-]S(=O)(=O)CC(=O)N(C)CS  C     357.7

**CP(C)C(C=O)C=Cc1ccco1**

ion formed                atom  deprotonation enthalpy (kcal/mol)
CP(C)[C-](C=O)C=Cc1ccco1  C     338.2

**C=Cc1cc(N)ccc1C(C)(C)C**

ion formed                  atom  deprotonation enthalpy (kcal/mol)
C=Cc1cc([NH-])ccc1C(C)(C)C  N     365.4